## Calculated isomers of C8H12F3NO (gas phase, 298.15 K, ±2 kJ/mol)

isomer	ΔH relative to the lowest isomer listed (kJ/mol)
CC(C)N1C[C@H](C(F)(F)F)CC1=O	0.0
CCN1CC[C@H](C(F)(F)F)CC1=O	7.3
CC(C)[C@H]1CC(=O)N(C(F)(F)F)C1	17.6
C=CCCC(=O)N(C)CC(F)(F)F	109.5
N[C@H]1C[C@H]2C[C@H]2[C@@H](OC(F)(F)F)C1	136.7
CN(C)CC(=O)/C=C/CC(F)(F)F	170.5
C=C(C)CN(C)/C=C\OC(F)(F)F	227.6
CC(C)(C)/C=C/C=N/OC(F)(F)F	247.0